Conformers (computed, isolated molecules, atoms numbered as in the SMILES, hydrogens last, ±0.4 kJ/mol):

C=C(C)CC(=O)O[C@H](C)Cc1ccc(C#N)cc1:

| conformer | shape | relative energy (kJ/mol) |
| --- | --- | --- |
| 1 | C1-C2-C4-C5 -114°; C2-C4-C5-O6 -84°; C4-C5-O7-C8 -178°; C5-O7-C8-C9 -131°; O7-C8-C10-C11 -60° | 0.0 |
| 2 | C1-C2-C4-C5 116°; C2-C4-C5-O6 -10°; C4-C5-O7-C8 -176°; C5-O7-C8-C9 -135°; O7-C8-C10-C11 -57° | 3.1 |
| 3 | C1-C2-C4-C5 -111°; C2-C4-C5-O6 -79°; C4-C5-O7-C8 -178°; C5-O7-C8-C9 -157°; O7-C8-C10-C11 61° | 3.5 |
| 4 | C1-C2-C4-C5 -114°; C2-C4-C5-O6 13°; C4-C5-O7-C8 -177°; C5-O7-C8-C9 -157°; O7-C8-C10-C11 -168° | 5.4 |
| 5 | C1-C2-C4-C5 117°; C2-C4-C5-O6 -13°; C4-C5-O7-C8 179°; C5-O7-C8-C9 -158°; O7-C8-C10-C11 -170° | 5.4 |

C=C(C)CC(=O)O[C@H](C)Cc1ccc(N)cc1:

| conformer | shape | relative energy (kJ/mol) |
| --- | --- | --- |
| 1 | C1-C2-C4-C5 115°; C2-C4-C5-O6 -79°; C4-C5-O7-C8 -176°; C5-O7-C8-C9 -86°; O7-C8-C10-C11 -59° | 0.0 |
| 2 | C1-C2-C4-C5 -113°; C2-C4-C5-O6 -90°; C4-C5-O7-C8 -169°; C5-O7-C8-C9 -101°; O7-C8-C10-C11 -53° | 0.2 |
| 3 | C1-C2-C4-C5 -107°; C2-C4-C5-O6 -77°; C4-C5-O7-C8 -175°; C5-O7-C8-C9 -156°; O7-C8-C10-C11 -171° | 1.8 |
| 4 | C1-C2-C4-C5 -114°; C2-C4-C5-O6 10°; C4-C5-O7-C8 -177°; C5-O7-C8-C9 -157°; O7-C8-C10-C11 -171° | 2.4 |
| 5 | C1-C2-C4-C5 115°; C2-C4-C5-O6 -10°; C4-C5-O7-C8 177°; C5-O7-C8-C9 -83°; O7-C8-C10-C11 -175° | 4.9 |

C=C(C)CC(=O)O[C@H](C)Cc1ccco1:

| conformer | shape | relative energy (kJ/mol) |
| --- | --- | --- |
| 1 | C1-C2-C4-C5 -110°; C2-C4-C5-O6 -84°; C4-C5-O7-C8 -176°; C5-O7-C8-C9 -159°; O7-C8-C10-C11 65° | 0.0 |
| 2 | C1-C2-C4-C5 -116°; C2-C4-C5-O6 -92°; C4-C5-O7-C8 -179°; C5-O7-C8-C9 -164°; O7-C8-C10-C11 50° | 0.5 |
| 3 | C1-C2-C4-C5 -108°; C2-C4-C5-O6 -79°; C4-C5-O7-C8 -176°; C5-O7-C8-C9 -156°; O7-C8-C10-C11 180° | 1.9 |
| 4 | C1-C2-C4-C5 110°; C2-C4-C5-O6 84°; C4-C5-O7-C8 176°; C5-O7-C8-C9 -82°; O7-C8-C10-C11 -174° | 2.0 |
| 5 | C1-C2-C4-C5 115°; C2-C4-C5-O6 -8°; C4-C5-O7-C8 178°; C5-O7-C8-C9 -157°; O7-C8-C10-C11 -177° | 2.1 |

C=C(C)C[C@H](C)OC(=O)CB(O)O:

| conformer | shape | relative energy (kJ/mol) |
| --- | --- | --- |
| 1 | C1-C2-C4-C5 -111°; C2-C4-C5-C6 51°; C4-C5-O7-C8 -80°; C5-O7-C8-O9 -1°; O7-C8-C10-B11 -145°; hydrogen bond O13-H···O9 1.92 Å | 0.0 |
| 2 | C1-C2-C4-C5 -105°; C2-C4-C5-C6 58°; C4-C5-O7-C8 -76°; C5-O7-C8-O9 -3°; O7-C8-C10-B11 -125°; hydrogen bond O13-H···O9 2.01 Å | 12.0 |
| 3 | C1-C2-C4-C5 115°; C2-C4-C5-C6 89°; C4-C5-O7-C8 -70°; C5-O7-C8-O9 -7°; O7-C8-C10-B11 -133°; hydrogen bond O13-H···O9 1.96 Å | 14.0 |
| 4 | C1-C2-C4-C5 115°; C2-C4-C5-C6 -68°; C4-C5-O7-C8 -83°; C5-O7-C8-O9 0°; O7-C8-C10-B11 60° | 15.2 |

C=C(C)C[C@H](C)OC(=O)CC#N:

| conformer | shape | relative energy (kJ/mol) |
| --- | --- | --- |
| 1 | C1-C2-C4-C5 -104°; C2-C4-C5-C6 179°; C4-C5-O7-C8 -98°; C5-O7-C8-O9 -10°; O7-C8-C10-C11 -39° | 0.0 |
| 2 | C1-C2-C4-C5 -105°; C2-C4-C5-C6 179°; C4-C5-O7-C8 -99°; C5-O7-C8-O9 -6°; O7-C8-C10-C11 27° | 1.0 |
| 3 | C1-C2-C4-C5 -105°; C2-C4-C5-C6 179°; C4-C5-O7-C8 -98°; C5-O7-C8-O9 -8°; O7-C8-C10-C11 174° | 2.2 |
| 4 | C1-C2-C4-C5 14°; C2-C4-C5-C6 -174°; C4-C5-O7-C8 -137°; C5-O7-C8-O9 -2°; O7-C8-C10-C11 -21° | 7.3 |

C=C(C)C[C@H](C)OC(=O)CC(F)F:

| conformer | shape | relative energy (kJ/mol) |
| --- | --- | --- |
| 1 | C1-C2-C4-C5 -105°; C2-C4-C5-C6 180°; C4-C5-O7-C8 -99°; C5-O7-C8-O9 -4°; O7-C8-C10-C11 -147° | 0.0 |
| 2 | C1-C2-C4-C5 -123°; C2-C4-C5-C6 177°; C4-C5-O7-C8 -151°; C5-O7-C8-O9 -1°; O7-C8-C10-C11 -152° | 2.9 |
| 3 | C1-C2-C4-C5 4°; C2-C4-C5-C6 -172°; C4-C5-O7-C8 -151°; C5-O7-C8-O9 0°; O7-C8-C10-C11 -153° | 5.1 |
| 4 | C1-C2-C4-C5 111°; C2-C4-C5-C6 -167°; C4-C5-O7-C8 -155°; C5-O7-C8-O9 1°; O7-C8-C10-C11 -141° | 6.7 |
| 5 | C1-C2-C4-C5 -113°; C2-C4-C5-C6 49°; C4-C5-O7-C8 -153°; C5-O7-C8-O9 0°; O7-C8-C10-C11 151° | 6.7 |